Reaction enthalpies from bond strengths (computed, isolated molecules, 298.15 K, bond dissociation enthalpies in kJ/mol, from a machine-learned potential, ±2 kJ/mol)

C=CSC(C=C)CF + hydrogen bromide, Br → FCBr + C=CCSC=C: ΔH 34 kJ/mol
  broken: C-C in C=CSC(C=C)CF 305, Br-H in hydrogen bromide, Br 365
  formed: C-Br in FCBr 292, C-H in C=CCSC=C 344

O=C(O)C=CC(F)(F)F + hydrogen peroxide, OO → O=C(O)C=CO + OC(F)(F)F: ΔH -318 kJ/mol
  broken: C-C in O=C(O)C=CC(F)(F)F 453, O-O in hydrogen peroxide, OO 210
  formed: C-O in O=C(O)C=CO 501, C-O in OC(F)(F)F 480